Electron affinities of radicals (calculated, isolated molecules, 298.15 K, ±0.5 kcal/mol)

radical: anion | electron affinity (kcal/mol)
[C]#CCC=C=CCC1CC1: [C-]#CCC=C=CCC1CC1 | 68.8
C[C](CC1CC1)C(N)=O: C[C-](CC1CC1)C(N)=O | 31.0
CC(CC1CC1)C([NH])=O: CC(CC1CC1)C([NH-])=O | 66.8
[O]c1cnc(C(F)(F)F)nc1: [O-]c1cnc(C(F)(F)F)nc1 | 80.6
[NH]CC(=O)C=CCO: [NH-]CC(=O)C=CCO | 37.7
N[CH]C(=O)C=CCO: N[CH-]C(=O)C=CCO | 40.5
[C]#Cc1cccc(C(=O)OCC(C)(C)C)c1: [C-]#Cc1cccc(C(=O)OCC(C)(C)C)c1 | 78.1
Cc1cccc([N]C(=O)CC(C)(C)C)c1: Cc1cccc([N-]C(=O)CC(C)(C)C)c1 | 62.5
Cc1cccc(NC(=O)[CH]C(C)(C)C)c1: Cc1cccc(NC(=O)[CH-]C(C)(C)C)c1 | 43.4
CC(C)[CH]C(=O)C=CCc1ccccc1: CC(C)[CH-]C(=O)C=CCc1ccccc1 | 47.7